**Calculated reaction energies (isolated molecules, 298.15 K, ±0.5 kcal/mol)**

reaction: type, reaction enthalpy (kcal/mol), Gibbs energy of reaction (kcal/mol), log10 K
[N-]=[N+]=Cc1cccs1 + ClCl ⇌ [N-]=[N+]=Cc1ccc(Cl)s1 + Cl: chlorination of the aromatic ring, -25.0, -24.6, 18.0
[N-]=[N+]=Cc1cccs1 + O ⇌ OCc1cccs1 + N#N: exchange of diazo nitrogen for water, -54.1, -53.5, 39.2
[N-]=[N+]=Cc1cccs1 + O[N+](=O)[O-] ⇌ [N-]=[N+]=Cc1ccc([N+](=O)[O-])s1 + O: nitration of the aromatic ring with nitric acid, -27.4, -25.9, 19.0
[N-]=[N+]=Cc1cccs1 + O[N+](=O)[O-] ⇌ [N-]=[N+]=Cc1cc([N+](=O)[O-])cs1 + O: nitration of the aromatic ring with nitric acid, -28.8, -27.3, 20.0
NCCC1CC1 + C ⇌ CC1CC1 + CCN: exchange of groups with methane, 3.0, 0.8, -0.6
NCCC1CC1 + [H][H] ⇌ CC(C)CCN: opening of the three-membered ring with hydrogen, -37.1, -29.4, 21.5
NCCC1CC1 + [H][H] ⇌ CCCCCN: opening of the three-membered ring with hydrogen, -35.8, -28.6, 21.0
NCCC1CC1 + ClCl ⇌ NCCC1(Cl)CC1 + Cl: chlorination of a saturated carbon, -31.1, -30.4, 22.3